Computed positions (Å), relaxed molecules. Atoms in the order of the SMILES, hydrogens last

N1: at (3.066, 1.926, 0.080)
C2: at (2.142, 1.495, -0.463)
C3: at (0.940, 0.943, -1.085)
C4: at (-0.119, 0.646, -0.030)
C5: at (-1.449, 0.253, -0.659)
O6: at (-1.941, 0.718, -1.651)
N7: at (-2.014, -0.715, 0.152)
C8: at (-1.204, -1.155, 1.182)
O9: at (-1.508, -1.923, 2.048)
C10: at (0.169, -0.487, 0.976)
C11: at (1.090, -1.489, 0.441)
N12: at (1.801, -2.262, -0.041)
H13: at (0.534, 1.660, -1.796)
H14: at (1.206, 0.040, -1.634)
H15: at (-0.316, 1.558, 0.538)
H16: at (-2.945, -1.073, 0.007)
H17: at (0.548, -0.132, 1.932)

Bonds of each atom but hydrogen, with their lengths:
N1: C2 1.155
C2: N1 1.155, C3 1.462
C3: C2 1.462, C4 1.524, H13 1.088, H14 1.090
C4: C3 1.524, C5 1.523, C10 1.542, H15 1.092
C5: C4 1.523, O6 1.201, N7 1.383
O6: C5 1.201
N7: C5 1.383, C8 1.382, H16 1.008
C8: N7 1.382, O9 1.197, C10 1.541
O9: C8 1.197
C10: C4 1.542, C8 1.541, C11 1.462, H17 1.088
C11: C10 1.462, N12 1.156
N12: C11 1.156

Double bonds: C5=O6, C8=O9
Triple bonds: N1#C2, C11#N12

SMILES: N#CC[C@H]1C(=O)NC(=O)[C@H]1C#N


O1: at (-0.087, 0.903, 2.239)
C2: at (-0.464, 0.649, 1.124)
C3: at (0.085, -0.507, 0.353)
O4: at (-0.770, -0.991, -0.708)
C5: at (0.415, -0.365, -1.066)
Br6: at (0.298, 1.323, -1.961)
H7: at (-1.236, 1.237, 0.606)
H8: at (0.587, -1.267, 0.938)
H9: at (1.174, -0.983, -1.526)

Bonds of each atom but hydrogen, with their lengths:
O1: C2 1.204
C2: O1 1.204, C3 1.494, H7 1.100
C3: C2 1.494, O4 1.446, C5 1.464, H8 1.083
O4: C3 1.446, C5 1.387
C5: C3 1.464, O4 1.387, Br6 1.914, H9 1.081
Br6: C5 1.914

Double bond: O1=C2

SMILES: O=C[C@H]1O[C@H]1Br